Reaction thermochemistry (calculated, gas phase, 298.15 K, from a machine-learned potential, ±0.7 kcal/mol):

reaction: type | heat of reaction (kcal/mol) | Gibbs energy of reaction (kcal/mol)
CN(CC(=O)CCl)C(=O)CO + hydrogen chloride, Cl → CC(=O)CN(C)C(=O)CO + chlorine, ClCl: reverse of the chlorination of a saturated carbon | 24.7 | 23.9
NC(=O)c1cccc(NC(=O)CS(=O)(=O)CCl)c1 + hydrogen chloride, Cl → CS(=O)(=O)CC(=O)Nc1cccc(C(N)=O)c1 + chlorine, ClCl: reverse of the chlorination of a saturated carbon | 20.8 | 19.8
acetic acid, CC(=O)O + NCC(O)CCO → CC(=O)NCC(O)CCO + water, O: reverse of the hydrolysis of the C(=O)-N bond | -5.7 | -4.1
[N-]=[N+]=COC(=O)CCl + hydrogen chloride, Cl → CC(=O)OC=[N+]=[N-] + chlorine, ClCl: reverse of the chlorination of a saturated carbon | 22.0 | 21.2
CC(=O)CC=Cc1cc(C)cc([N+](=O)[O-])c1 + water, O → CC(=O)CC=Cc1cccc(C)c1 + nitric acid, O[N+](=O)[O-]: reverse of the nitration of the aromatic ring with nitric acid | 31.3 | 29.9
CS(=O)(=O)c1ncc(C(O)Cl)cn1 + hydrogen chloride, Cl → CS(=O)(=O)c1ncc(CO)cn1 + chlorine, ClCl: reverse of the chlorination of a saturated carbon | 31.8 | 30.7
CS(=O)(=O)C(Cl)P(=O)(O)O + hydrogen chloride, Cl → CS(=O)(=O)CP(=O)(O)O + chlorine, ClCl: reverse of the chlorination of a saturated carbon | 21.7 | 21.1
O=NOCC(Cl)C(F)(F)F + hydrogen chloride, Cl → O=NOCCC(F)(F)F + chlorine, ClCl: reverse of the chlorination of a saturated carbon | 23.4 | 22.6
FC1CC(Cl)CCN1 + hydrogen chloride, Cl → FC1CCCCN1 + chlorine, ClCl: reverse of the chlorination of a saturated carbon | 31.5 | 31.0
O=CC1CCC(Cl)CC1C=O + hydrogen chloride, Cl → O=CC1CCCCC1C=O + chlorine, ClCl: reverse of the chlorination of a saturated carbon | 31.2 | 30.9
CC(=O)NC1C(=O)OC(=O)C1Cl + hydrogen chloride, Cl → CC(=O)NC1CC(=O)OC1=O + chlorine, ClCl: reverse of the chlorination of a saturated carbon | 24.1 | 22.9
FC(F)n1nncc1Cl + hydrogen chloride, Cl → FC(F)n1ccnn1 + chlorine, ClCl: reverse of the chlorination of the aromatic ring | 22.6 | 21.9